Deprotonation enthalpies, calculated (gas phase, 298.15 K, ±0.5 kcal/mol)

**[N-]=[N+]=CCCC[N+](=O)[O-]**

ion formed: atom; deprotonation enthalpy (kcal/mol)
[N-]=[N+]=CCC[CH-][N+](=O)[O-]: C; 350.2

**C=Cc1cc(-c2ccc(N)cc2)on1**

C=Cc1cc(-c2ccc([NH-])cc2)on1: N; 352.0

**CC(C)CC=Cc1cccc(C(N)=O)c1**

CC(C)CC=Cc1cccc(C([NH-])=O)c1: N; 353.0

**C#Cc1ccc(NC(C)=O)cn1**

C#Cc1ccc([N-]C(C)=O)cn1: N; 338.8
C#Cc1ccc(NC([CH2-])=O)cn1: C; 359.1
[C-]#Cc1ccc(NC(C)=O)cn1: C; 368.7

**NC(=O)c1cc2ccc(C(F)(F)F)cc2o1**

[NH-]C(=O)c1cc2ccc(C(F)(F)F)cc2o1: N; 347.2

**COC(=O)C(=O)B(O)O**

COC(=O)C(=O)B([O-])O: O; 345.3

**COC1CNC1P(C)C**

COC1C[N-]C1P(C)C: N; 380.8

**NC(=O)CNC(=O)c1cccc(C=O)c1**

NC(=O)C[N-]C(=O)c1cccc(C=O)c1: N; 334.7
[NH-]C(=O)CNC(=O)c1cccc(C=O)c1: N; 342.9
NC(=O)[CH-]NC(=O)c1cccc(C=O)c1: C; 353.8

**CC(C)COC(=O)CCO**

CC(C)COC(=O)[CH-]CO: C; 363.6
CC(C)COC(=O)CC[O-]: O; 368.9